Conformers, computed (gas phase, atoms numbered as in the SMILES, hydrogens last, ±0.4 kJ/mol):

**CC(=O)[C@H]1[C@@H]2CCC[C@H]2N1C**

conformer	shape	relative energy (kJ/mol)
1	C1-C2-C4-C5 -81°	0.00
2	C1-C2-C4-C5 -141°	2.50
3	C1-C2-C4-C5 -129°	2.67

**CC(=O)[C@H]1[C@@H]2CCC[C@@H]2N1C**

conformer	shape	relative energy (kJ/mol)
1	C1-C2-C4-C5 -87°	0.00
2	C1-C2-C4-C5 -30°	12.62
3	C1-C2-C4-C5 -83°	13.17
4	C1-C2-C4-C5 -142°	14.79
5	C1-C2-C4-C5 147°	17.58

**CC(=O)[C@H]1[C@H]2SCC[C@H]2CCN1C(=O)N[C@@H]1NCCCS1**

conformer	shape	relative energy (kJ/mol)
1	C1-C2-C4-C5 -91°; C11-N12-C13-O14 -139°; N12-C13-N15-C16 172°; C13-N15-C16-N17 -72°; N15 on C16 equatorial	0.00
2	C1-C2-C4-C5 -104°; C11-N12-C13-O14 -157°; N12-C13-N15-C16 165°; C13-N15-C16-N17 -84°; N15 on C16 equatorial	3.79
3	C1-C2-C4-C5 20°; C11-N12-C13-O14 -4°; N12-C13-N15-C16 -178°; C13-N15-C16-N17 -76°; N15 on C16 equatorial; hydrogen bond N15-H···O3 2.00 Å	4.15
4	C1-C2-C4-C5 105°; C11-N12-C13-O14 169°; N12-C13-N15-C16 178°; C13-N15-C16-N17 -69°	4.63
5	C1-C2-C4-C5 24°; C11-N12-C13-O14 -4°; N12-C13-N15-C16 -177°; C13-N15-C16-N17 -69°; hydrogen bond N15-H···O3 1.95 Å	12.50

**CC(=O)[C@H]1C[C@](Br)(CO[C@H]2CCc3cccc(C)c3S2)N1**

conformer	shape	relative energy (kJ/mol)
1	C1-C2-C4-C5 -83°; C5-C6-C8-O9 -157°; C6-C8-O9-C10 168°; C8-O9-C10-C11 -180°	0.00
2	C1-C2-C4-C5 -82°; C5-C6-C8-O9 -54°; C6-C8-O9-C10 167°; C8-O9-C10-C11 173°	0.70
3	C1-C2-C4-C5 -133°; C5-C6-C8-O9 66°; C6-C8-O9-C10 180°; C8-O9-C10-C11 173°	8.43
4	C1-C2-C4-C5 -79°; C5-C6-C8-O9 -53°; C6-C8-O9-C10 179°; C8-O9-C10-C11 169°	11.90
5	C1-C2-C4-C5 -141°; C5-C6-C8-O9 -49°; C6-C8-O9-C10 -164°; C8-O9-C10-C11 -57°	16.84

**CC(=O)[C@H]1C[C@](Br)(CO[C@@H]2CCc3cccc(C)c3S2)N1**

conformer	shape	relative energy (kJ/mol)
1	C1-C2-C4-C5 -145°; C5-C6-C8-O9 -47°; C6-C8-O9-C10 -133°; C8-O9-C10-C11 -171°	0.00
2	C1-C2-C4-C5 -86°; C5-C6-C8-O9 -47°; C6-C8-O9-C10 -133°; C8-O9-C10-C11 -172°	1.75
3	C1-C2-C4-C5 71°; C5-C6-C8-O9 -46°; C6-C8-O9-C10 -178°; C8-O9-C10-C11 -171°	14.87
4	C1-C2-C4-C5 -81°; C5-C6-C8-O9 -159°; C6-C8-O9-C10 -171°; C8-O9-C10-C11 -172°	19.87
5	C1-C2-C4-C5 58°; C5-C6-C8-O9 -168°; C6-C8-O9-C10 96°; C8-O9-C10-C11 -160°	29.89

**CC(=O)[C@H]1C[C@@](Br)(CO[C@@H]2CCc3cccc(C)c3S2)N1**

conformer	shape	relative energy (kJ/mol)
1	C1-C2-C4-C5 -86°; C5-C6-C8-O9 167°; C6-C8-O9-C10 -143°; C8-O9-C10-C11 -178°	0.00
2	C1-C2-C4-C5 57°; C5-C6-C8-O9 44°; C6-C8-O9-C10 161°; C8-O9-C10-C11 -168°	4.45
3	C1-C2-C4-C5 -146°; C5-C6-C8-O9 -82°; C6-C8-O9-C10 61°; C8-O9-C10-C11 -177°	4.80
4	C1-C2-C4-C5 -149°; C5-C6-C8-O9 168°; C6-C8-O9-C10 -174°; C8-O9-C10-C11 -71°	14.96
5	C1-C2-C4-C5 -149°; C5-C6-C8-O9 168°; C6-C8-O9-C10 122°; C8-O9-C10-C11 -164°	15.84